Conformers of NC/C=C\[C@H](O)S (computed, isolated molecules, atoms numbered as in the SMILES, hydrogens last, ±0.1 kcal/mol)

conformer: shape, energy above the lowest (kcal/mol)
1: H8-N1-C2-C3 63°; N1-C2-C3-C4 67°; C3-C4-C5-O6 -78°; C4-C5-O6-H15 60°; C4-C5-S7-H16 -176°; hydrogen bond O6-H···N1 1.97 Å, 0.00
2: H8-N1-C2-C3 57°; N1-C2-C3-C4 -99°; C3-C4-C5-O6 -156°; C4-C5-O6-H15 -172°; C4-C5-S7-H16 52°, 0.10
3: H8-N1-C2-C3 -66°; N1-C2-C3-C4 131°; C3-C4-C5-O6 -147°; C4-C5-O6-H15 -69°; C4-C5-S7-H16 179°, 0.38
4: H8-N1-C2-C3 178°; N1-C2-C3-C4 -16°; C3-C4-C5-O6 -146°; C4-C5-O6-H15 -173°; C4-C5-S7-H16 52°, 0.73
5: H8-N1-C2-C3 70°; N1-C2-C3-C4 -98°; C3-C4-C5-O6 32°; C4-C5-O6-H15 -170°; C4-C5-S7-H16 51°, 1.20

16
NC/C=C\[C@H](O)S conformer 1, 0.00 kcal/mol
N -0.786 -1.149 1.312
C 0.219 -1.571 0.317
C -0.095 -0.967 -1.026
C -0.029 0.341 -1.284
C 0.387 1.358 -0.252
O -0.652 1.655 0.655
S 0.867 2.861 -1.133
H -1.698 -1.495 1.040
H -0.575 -1.559 2.213
H 0.285 -2.657 0.221
H 1.189 -1.219 0.672
H -0.438 -1.637 -1.805
H -0.332 0.710 -2.257
H 1.263 0.995 0.291
H -0.862 0.802 1.079
H 1.255 3.531 -0.044

16
NC/C=C\[C@H](O)S conformer 2, 0.10 kcal/mol
N -2.058 0.104 -1.326
C -0.732 0.728 -1.376
C 0.401 -0.240 -1.190
C 1.063 -0.457 -0.051
C 0.836 0.266 1.238
O 2.029 0.175 1.977
S -0.600 -0.402 2.163
H -2.158 -0.381 -0.442
H -2.136 -0.599 -2.050
H -0.636 1.230 -2.338
H -0.707 1.505 -0.614
H 0.650 -0.860 -2.045
H 1.827 -1.222 0.006
H 0.554 1.307 1.072
H 1.861 0.522 2.857
H -0.194 -1.677 2.118

16
NC/C=C\[C@H](O)S conformer 3, 0.38 kcal/mol
N 2.560 0.919 -0.595
C 1.192 0.534 -0.943
C 0.871 -0.781 -0.308
C -0.224 -1.073 0.397
C -1.352 -0.132 0.700
O -1.932 -0.378 1.957
S -2.565 -0.293 -0.659
H 2.626 1.103 0.397
H 2.819 1.771 -1.072
H 0.438 1.283 -0.684
H 1.150 0.412 -2.027
H 1.621 -1.551 -0.449
H -0.353 -2.074 0.792
H -1.012 0.898 0.735
H -2.395 -1.219 1.907
H -3.444 0.582 -0.151

16
NC/C=C\[C@H](O)S conformer 4, 0.73 kcal/mol
N -1.367 -1.036 -0.774
C -0.042 -1.614 -0.978
C 1.059 -0.886 -0.265
C 1.074 0.331 0.283
C -0.011 1.359 0.320
O 0.633 2.612 0.247
S -1.043 1.218 1.830
H -2.053 -1.556 -1.303
H -1.628 -1.107 0.202
H 0.019 -2.667 -0.677
H 0.172 -1.596 -2.050
H 1.977 -1.457 -0.189
H 1.985 0.665 0.766
H -0.727 1.214 -0.484
H -0.033 3.291 0.379
H -0.017 1.232 2.691